## Heats of reaction (calculated, isolated molecules, 298.15 K, from a machine-learned potential, ±3 kJ/mol)

reaction: type; heat of reaction (kJ/mol)
- C=CCOCOCC1CC1 + [H][H] = C=CCOCOCC(C)C: opening of the three-membered ring with hydrogen; -158.5
- C=CCOCOCC1CC1 + ClCl = C=CCOCOCC1(Cl)CC1 + Cl: chlorination of a saturated carbon; -123.8
- C=CCOCOCC1CC1 + [H][H] = C=CCOCOCCCC: opening of the three-membered ring with hydrogen; -152.5
- C=CCOCOCC1CC1 + BrBr = BrCC(Br)COCOCC1CC1: addition of bromine to the C=C bond; -118.3
- C=CCOCOCC1CC1 + Cl = CC(Cl)COCOCC1CC1: addition of hydrogen chloride to the C=C bond; -72.4
- C=CCOCOCC1CC1 + O = OCCCOCOCC1CC1: addition of water to the C=C bond; -44.6
- C=CCOCOCC1CC1 + Br = BrCCCOCOCC1CC1: addition of hydrogen bromide to the C=C bond; -74.2
- C=CCOCOCC1CC1 + Cl = ClCCCOCOCC1CC1: addition of hydrogen chloride to the C=C bond; -73.8
- Fc1ccc(-c2ccon2)cc1 + O[N+](=O)[O-] = O=[N+]([O-])c1cc(-c2ccc(F)cc2)no1 + O: nitration of the aromatic ring with nitric acid; -86.9
- Fc1ccc(-c2ccon2)cc1 + ClCl = Fc1ccc(-c2ccon2)c(Cl)c1 + Cl: chlorination of the aromatic ring; -111.6
- Fc1ccc(-c2ccon2)cc1 + O[N+](=O)[O-] = O=[N+]([O-])c1conc1-c1ccc(F)cc1 + O: nitration of the aromatic ring with nitric acid; -89.7
- Fc1ccc(-c2ccon2)cc1 + ClCl = Fc1ccc(-c2nocc2Cl)cc1 + Cl: chlorination of the aromatic ring; -99.3